## Calculated reaction enthalpies from bond strengths (isolated molecules, 298.15 K, bond dissociation enthalpies in kcal/mol, ±0.5 kcal/mol)

N#Cc1nc(Br)co1 + N -> NBr + N#Cc1ncco1
Broken: Br-C in N#Cc1nc(Br)co1 84.8, N-H in N 107.2
Formed: Br-N in NBr 52.1, C-H in N#Cc1ncco1 120.0
ΔH = 192.0 - 172.1 = 19.9 kcal/mol